Calculated conformers (gas phase, atoms numbered as in the SMILES, hydrogens last, ±0.4 kJ/mol)

OCC[C@H]1C[C@H]1/C=C/C(F)(F)F

| conformer | shape | ΔE (kJ/mol) |
| --- | --- | --- |
| 1 | H13-O1-C2-C3 177°; O1-C2-C3-C4 -61°; C2-C3-C4-C5 -150°; C5-C6-C7-C8 -148°; C7-C8-C9-F10 0° | 0.0 |
| 2 | H13-O1-C2-C3 -178°; O1-C2-C3-C4 62°; C2-C3-C4-C5 81°; C5-C6-C7-C8 -16°; C7-C8-C9-F10 1° | 5.3 |
| 3 | H13-O1-C2-C3 56°; O1-C2-C3-C4 -64°; C2-C3-C4-C5 87°; C5-C6-C7-C8 -17°; C7-C8-C9-F10 123° | 6.0 |
| 4 | H13-O1-C2-C3 73°; O1-C2-C3-C4 -60°; C2-C3-C4-C5 -150°; C5-C6-C7-C8 -9°; C7-C8-C9-F10 2° | 7.1 |

OCC[C@H]1C[C@H]1/C=C\C(F)(F)F

| conformer | shape | ΔE (kJ/mol) |
| --- | --- | --- |
| 1 | H13-O1-C2-C3 -62°; O1-C2-C3-C4 68°; C2-C3-C4-C5 -160°; C5-C6-C7-C8 -158°; C7-C8-C9-F10 -174° | 0.0 |
| 2 | H13-O1-C2-C3 79°; O1-C2-C3-C4 -59°; C2-C3-C4-C5 -146°; C5-C6-C7-C8 -152°; C7-C8-C9-F10 -57° | 2.9 |
| 3 | H13-O1-C2-C3 176°; O1-C2-C3-C4 -62°; C2-C3-C4-C5 -151°; C5-C6-C7-C8 -155°; C7-C8-C9-F10 -126° | 4.8 |
| 4 | H13-O1-C2-C3 55°; O1-C2-C3-C4 -65°; C2-C3-C4-C5 90°; C5-C6-C7-C8 -146°; C7-C8-C9-F10 22° | 5.6 |
| 5 | H13-O1-C2-C3 64°; O1-C2-C3-C4 179°; C2-C3-C4-C5 -149°; C5-C6-C7-C8 -151°; C7-C8-C9-F10 -13° | 6.8 |

OCC[C@H]1C[C@@H]1/C=C/C(F)(F)F

| conformer | shape | ΔE (kJ/mol) |
| --- | --- | --- |
| 1 | H13-O1-C2-C3 -176°; O1-C2-C3-C4 67°; C2-C3-C4-C5 -153°; C5-C6-C7-C8 149°; C7-C8-C9-F10 -120° | 0.0 |
| 2 | H13-O1-C2-C3 179°; O1-C2-C3-C4 -59°; C2-C3-C4-C5 -151°; C5-C6-C7-C8 -92°; C7-C8-C9-F10 -120° | 4.2 |
| 3 | H13-O1-C2-C3 -60°; O1-C2-C3-C4 63°; C2-C3-C4-C5 -158°; C5-C6-C7-C8 -83°; C7-C8-C9-F10 2° | 5.0 |
| 4 | H13-O1-C2-C3 57°; O1-C2-C3-C4 -64°; C2-C3-C4-C5 87°; C5-C6-C7-C8 11°; C7-C8-C9-F10 -122° | 5.2 |
| 5 | H13-O1-C2-C3 72°; O1-C2-C3-C4 62°; C2-C3-C4-C5 -156°; C5-C6-C7-C8 12°; C7-C8-C9-F10 -123° | 8.1 |